## Computed conformers of C=CCCN(C)/C=C\CO (isolated molecules, atoms numbered as in the SMILES, hydrogens last, from a machine-learned potential, ±0.4 kJ/mol)

| conformer | shape | relative energy (kJ/mol) |
| --- | --- | --- |
| 1 | C1-C2-C3-C4 -112°; C2-C3-C4-N5 -61°; C3-C4-N5-C6 172°; C4-N5-C7-C8 146°; C7-C8-C9-O10 -22° | 0.00 |
| 2 | C1-C2-C3-C4 116°; C2-C3-C4-N5 177°; C3-C4-N5-C6 72°; C4-N5-C7-C8 161°; C7-C8-C9-O10 72° | 1.62 |
| 3 | C1-C2-C3-C4 118°; C2-C3-C4-N5 -62°; C3-C4-N5-C6 91°; C4-N5-C7-C8 162°; C7-C8-C9-O10 80° | 3.60 |
| 4 | C1-C2-C3-C4 117°; C2-C3-C4-N5 171°; C3-C4-N5-C6 69°; C4-N5-C7-C8 78°; C7-C8-C9-O10 29° | 4.56 |
| 5 | C1-C2-C3-C4 -2°; C2-C3-C4-N5 -69°; C3-C4-N5-C6 167°; C4-N5-C7-C8 152°; C7-C8-C9-O10 -27° | 5.10 |